Geometry (calculated, gas phase, Å, at the energy minimum)

22
C11H9NO
H 2.5329 -3.5817 -1.6145
O 1.8225 -1.5290 2.2434
C -2.6147 1.5109 0.0139
H -0.6874 1.8148 -0.8554
C -0.6379 0.3453 0.7344
C -1.4673 -0.2946 1.6636
C -2.8150 0.0164 1.7038
H -3.4590 -0.4762 2.4209
H -3.0922 2.2315 -0.6381
C 2.2339 -2.5650 -1.6753
C 0.7972 0.0701 0.6444
H 0.4399 0.0584 -2.0970
H 1.4785 1.7277 -0.5092
C 1.4859 -0.0102 -1.7952
C -1.2506 1.2728 -0.1098
N -3.4074 0.9063 0.8981
H 2.0747 0.5189 -2.5458
C 1.3402 -0.7906 1.4910
H -1.0721 -1.0325 2.3502
H 2.7281 0.5608 -0.1361
C 1.8869 -1.4138 -1.7608
C 1.6828 0.6594 -0.4266
SMILES: C#CCCC(=C=O)c1ccncc1

24
C7H16O
H 1.3809 -1.9349 0.5474
H 1.5968 0.9026 -1.8051
H -1.9501 0.2869 -1.1974
C -0.1082 1.9216 -0.0772
O 2.4255 0.4901 0.0530
H 3.2963 0.4467 -0.3434
C 0.0595 0.4337 -0.3895
C -1.5615 -0.3690 1.4282
H -1.6070 -0.8562 2.4022
H 0.1238 -2.3932 1.6865
H -2.2389 -0.9067 0.7637
H 1.5643 -0.8009 -1.3270
H -1.9401 0.6444 1.5497
H -0.2341 -2.3691 -0.0329
H -1.1128 2.1442 0.2786
H 0.6075 2.2397 0.6790
H 0.5170 0.0588 1.6530
C -0.1282 -0.4026 0.9019
C 1.4600 0.2234 -0.9573
C -0.9300 0.0365 -1.4842
H -0.7077 0.5747 -2.4074
C 0.3165 -1.8562 0.7575
H 0.0609 2.5162 -0.9769
H -0.8903 -1.0309 -1.7026
SMILES: CC(C)C(C)(C)CO

32
C15H14ClFO
H 0.8310 -0.8372 -1.5284
C 0.4748 1.2676 -1.6895
H -3.1394 0.4415 -0.5946
H 1.8213 3.6566 -1.3758
C 1.3822 -0.3145 2.5161
H 1.6666 0.6519 2.9052
H -1.9603 -2.9991 1.0436
C -1.1932 -0.3615 -1.0253
C 2.2924 -1.3625 2.5318
H -0.5939 0.2894 1.9628
H 2.6725 -3.4177 2.0632
C -0.4637 2.2848 -1.5550
H 1.3925 3.4731 -3.0951
C -1.6054 -1.9843 0.8609
C 0.1141 -0.5286 1.9913
C 1.9520 -2.6139 2.0377
H -0.8525 -2.4668 -1.1014
H 1.4878 1.4766 -1.9953
H 1.1158 5.0215 -2.2691
F -2.8205 -2.0756 -1.1514
H -2.3352 -1.2905 1.2798
O -0.2118 3.5994 -1.7839
H -2.4832 2.7865 -1.0725
H 0.4062 -3.7860 1.1382
C 0.6771 -2.8098 1.5200
C -1.5565 -1.7655 -0.6492
C 0.0957 -0.0490 -1.4271
C -0.2566 -1.7752 1.4887
C -2.1262 0.6713 -0.8949
C -1.7703 1.9796 -1.1616
Cl 3.8771 -1.1054 3.1824
C 1.1098 3.9433 -2.1518
SMILES: COc1ccc([C@H](F)Cc2ccc(Cl)cc2)cc1

25
C9H14OS
O -0.9082 0.7469 -0.5651
C 2.0985 -0.6717 2.9505
C 1.1858 0.2711 0.6312
C -0.6598 2.1296 -0.7315
H -1.9332 -1.2393 0.6683
H -0.5150 -1.6909 1.6094
S 1.9436 -0.5704 -0.7899
H -0.7450 -3.1176 -0.4005
C -0.3577 0.1817 0.6002
H 1.5169 -2.7962 -1.3800
H -1.3939 3.6952 -2.0014
H -2.6109 2.4901 -1.5538
H 1.4875 1.3134 0.5280
C -0.8436 -1.2568 0.6633
C 1.1759 -2.1881 -0.5435
H 1.5716 -2.6240 0.3759
C -0.3426 -2.1073 -0.5007
H 0.3860 2.2986 -1.0064
H 2.4681 -1.0526 3.8700
H -0.8530 2.6552 0.2117
H -0.7098 -1.6940 -1.4398
C -1.5676 2.6346 -1.8265
C 1.7001 -0.2319 1.9007
H -0.7206 0.7305 1.4801
H -1.3732 2.0939 -2.7505
SMILES: C#C[C@H]1SCCC[C@@H]1OCC